Computed bond strengths (gas phase, 298.15 K, some bonds left out, machine-learned potential, ±0.5 kcal/mol)

**CP(C)C(O)COP(=O)(O)O**

bond: radicals formed; bond dissociation enthalpy (kcal/mol)
- O-P: CP(C)C(O)CO[P](=O)O + [OH] (hydroxyl radical); 125.4
- O-P: CP(C)C(O)C[O] + O=[P](O)O; 117.7
- O-H: CP(C)C([O])COP(=O)(O)O + [H] (hydrogen atom); 104.4
- C-H: [CH2]P(C)C(O)COP(=O)(O)O + [H] (hydrogen atom); 98.6
- C-H: CP(C)C(O)[CH]OP(=O)(O)O + [H] (hydrogen atom); 98.6
- C-O: [CH2]C(O)P(C)C + [O]P(=O)(O)O; 98.4
- C-O: CP(C)[CH]COP(=O)(O)O + [OH] (hydroxyl radical); 92.4
- C-H: CP(C)[C](O)COP(=O)(O)O + [H] (hydrogen atom); 90.8
- C-C: CP(C)[CH]O + [CH2]OP(=O)(O)O; 89.2
- C-P: [CH3] (methyl radical) + C[P]C(O)COP(=O)(O)O; 78.5
- C-P: C[P]C + O=P(O)(O)OC[CH]O; 67.2

**C#CCCCSC**

- C-H: [C]#CCCCSC + [H] (hydrogen atom); 133.1
- C-C: [C]#C + [CH2]CCSC; 125.6
- C-H: C#CC[CH]CSC + [H] (hydrogen atom); 98.9
- C-H: C#CCCCS[CH2] + [H] (hydrogen atom); 93.1
- C-H: C#CCC[CH]SC + [H] (hydrogen atom); 93.0
- C-H: C#C[CH]CCSC + [H] (hydrogen atom); 89.6
- C-C: C#CC[CH2] + [CH2]SC; 82.9
- C-C: C#C[CH2] + [CH2]CSC; 78.1
- C-S: C#CCC[CH2] + C[S]; 73.3
- C-S: C#CCCC[S] + [CH3] (methyl radical); 73.1

**Fc1ccc(C2C=CC=CC=C2)cc1**

- C-F: [F] (fluorine atom) + [c]1ccc(C2C=CC=CC=C2)cc1; 126.6
- C-H: Fc1[c]cc(C2C=CC=CC=C2)cc1 + [H] (hydrogen atom); 114.8
- C-H: Fc1c[c]c(C2C=CC=CC=C2)cc1 + [H] (hydrogen atom); 111.7
- C-H: Fc1ccc(C2C=C[C]=CC=C2)cc1 + [H] (hydrogen atom); 109.0
- C-H: Fc1ccc(C2[C]=CC=CC=C2)cc1 + [H] (hydrogen atom); 107.3
- C-H: Fc1ccc(C2C=[C]C=CC=C2)cc1 + [H] (hydrogen atom); 104.8
- C-C: Fc1cc[c]cc1 + [CH]1C=CC=CC=C1; 73.6
- C-H: Fc1ccc([C]2C=CC=CC=C2)cc1 + [H] (hydrogen atom); 67.8